## Deprotonation enthalpies (computed, isolated molecules, 298.15 K, ±0.6 kcal/mol)

### NCCOc1cccc(CO)c1

ion formed	atom	deprotonation enthalpy (kcal/mol)
NCCOc1cccc(C[O-])c1	O	366.2
[NH-]CCOc1cccc(CO)c1	N	388.2

### NCNC(=O)c1cccc([N+](=O)[O-])c1

ion formed	atom	deprotonation enthalpy (kcal/mol)
NC[N-]C(=O)c1cccc([N+](=O)[O-])c1	N	340.9
[NH-]CNC(=O)c1cccc([N+](=O)[O-])c1	N	374.8

### O=C(C1CCC(O)(C(=O)O)C1)C1CNCS1

ion formed	atom	deprotonation enthalpy (kcal/mol)
O=C(C1CCC(O)(C(=O)[O-])C1)C1CNCS1	O	328.9
O=C([C-]1CNCS1)C1CCC(O)(C(=O)O)C1	C	344.4
O=C([C-]1CCC(O)(C(=O)O)C1)C1CNCS1	C	353.2

### Cc1cccc(C#COC(=O)c2ccccc2)c1CC(O)S

ion formed	atom	deprotonation enthalpy (kcal/mol)
Cc1cccc(C#COC(=O)c2ccccc2)c1CC(O)[S-]	S	341.3

### CC(C)(C)C1CCC(=O)C(O)C1

ion formed	atom	deprotonation enthalpy (kcal/mol)
CC(C)(C)C1C[CH-]C(=O)C(O)C1	C	358.3
CC(C)(C)C1CCC(=O)[C-](O)C1	C	361.5
CC(C)(C)C1CCC(=O)C([O-])C1	O	365.9